Enthalpies of isomers (computed, isolated molecules, 298.15 K)

C4H5Br2N (±1.4 kJ/mol)

isomer: enthalpy above the lowest of these (kJ/mol)
N#CCCC(Br)Br: 0.0
N#C[C@@H](Br)CCBr: 4.9

C7H11O2P (±1.9 kJ/mol)

CP(C)c1ccc(CO)o1: 0.0
C=C(C)C(=O)C(=O)P(C)C: 16.4
COc1ccc(P(C)C)o1: 28.6
CP(C)COc1ccco1: 44.7
COc1coc(P(C)C)c1: 49.3
COC[P@@H]Cc1ccco1: 80.9

C12H15F2N3O3 (±1.3 kJ/mol)

O=C(O)[C@@](Cc1cnccn1)(C(F)F)[C@H]1CC[C@@H]1NO: 0.0
O=C(O)[C@@](Cc1cnccn1)(C(F)F)[C@@H]1CC[C@H]1NO: 3.1
O=C(O)[C@@](Cc1cnccn1)(C(F)F)[C@@H]1CC[C@@H]1NO: 22.3
O=C(O)[C@@](Cc1cnccn1)(C(F)F)[C@H]1CC[C@H]1NO: 22.3

C9H7NOS (±2 kJ/mol)

Oc1cc(-c2cccs2)ccn1: 0.0
Oc1nc(-c2ccccc2)cs1: 0.9
O=c1cc(-c2cccs2)cc[nH]1: 3.0
Sc1nc(-c2ccccc2)co1: 51.1

C18H18N2O (±4 kJ/mol)

CC(C)c1ccnc(COc2nccc3ccccc23)c1: 0.0
C=C(CO)c1ccnc2c(CCc3cc[nH]c3)cccc12: 89.5

C10H18N6O (±1.1 kJ/mol)

C[C@@](N)(/N=C/C1CCCCC1)Oc1nn[nH]n1: 0.0
C[C@@](N)(/N=C\C1CCCCC1)Oc1nn[nH]n1: 16.2

C15H29N3OS2 (±1.3 kJ/mol)

C[C@@H]1CCSC[C@]1(NC(=O)N[C@@H]1NCCCS1)C(C)(C)C: 0.0
C[C@@H]1CCSC[C@]1(NC(=O)N[C@H]1NCCCS1)C(C)(C)C: 12.8
C[C@@H]1CCSC[C@@]1(NC(=O)N[C@H]1NCCCS1)C(C)(C)C: 19.1

C2H4FN (±0.9 kJ/mol)

F[C@@H]1CN1: 0.0
FN1CC1: 171.7